## Computed tautomers (gas phase, 298.15 K, machine-learned potential, ±3 kJ/mol)

tautomer A                      tautomer B                         ΔH (A to B) (kJ/mol)  ΔG (A to B) (kJ/mol)
O=C(OC[N+](=O)[O-])c1cccc(O)c1  O=C1C=CC=C(C(=O)OC=[N+]([O-])O)C1  143.7                 137.2
O=C(OC[N+](=O)[O-])c1cccc(O)c1  O=C(OC=[N+]([O-])O)c1cccc(O)c1     65.8                  62.4
O=C(OC[N+](=O)[O-])c1cccc(O)c1  O=C1C=CC=C(C(=O)OC[N+](=O)[O-])C1  77.4                  73.9
CC(C)(C)c1ccc(C(N)=O)nn1        CC(C)(C)c1ccc(C(=N)O)nn1           49.0                  51.3